Torsional profiles, calculated (isolated molecules, the rest relaxed at each angle, atoms numbered as in the SMILES, hydrogens last, from a machine-learned potential, ±0.1 kcal/mol):

Cc1ccc(C(C)(C)C)[nH]1

{"c4_c5_c6_c7_angle_degrees": -150, "relative_energy_kcal_per_mol": 0.5}
{"c4_c5_c6_c7_angle_degrees": -120, "relative_energy_kcal_per_mol": 0.0}
{"c4_c5_c6_c7_angle_degrees": -90, "relative_energy_kcal_per_mol": 0.5}
{"c4_c5_c6_c7_angle_degrees": -60, "relative_energy_kcal_per_mol": 1.0}
{"c4_c5_c6_c7_angle_degrees": -30, "relative_energy_kcal_per_mol": 0.5}
{"c4_c5_c6_c7_angle_degrees": 0, "relative_energy_kcal_per_mol": 0.0}
{"c4_c5_c6_c7_angle_degrees": 30, "relative_energy_kcal_per_mol": 0.5}
{"c4_c5_c6_c7_angle_degrees": 60, "relative_energy_kcal_per_mol": 1.0}
{"c4_c5_c6_c7_angle_degrees": 90, "relative_energy_kcal_per_mol": 0.5}
{"c4_c5_c6_c7_angle_degrees": 120, "relative_energy_kcal_per_mol": 0.0}
{"c4_c5_c6_c7_angle_degrees": 150, "relative_energy_kcal_per_mol": 0.5}
{"c4_c5_c6_c7_angle_degrees": 180, "relative_energy_kcal_per_mol": 1.0}

CC(=O)c1ccco1

{"c1_c2_c4_c5_angle_degrees": -150, "relative_energy_kcal_per_mol": 1.3}
{"c1_c2_c4_c5_angle_degrees": -120, "relative_energy_kcal_per_mol": 4.9}
{"c1_c2_c4_c5_angle_degrees": -90, "relative_energy_kcal_per_mol": 9.1}
{"c1_c2_c4_c5_angle_degrees": -60, "relative_energy_kcal_per_mol": 5.9}
{"c1_c2_c4_c5_angle_degrees": -30, "relative_energy_kcal_per_mol": 2.5}
{"c1_c2_c4_c5_angle_degrees": 0, "relative_energy_kcal_per_mol": 1.2}
{"c1_c2_c4_c5_angle_degrees": 30, "relative_energy_kcal_per_mol": 2.5}
{"c1_c2_c4_c5_angle_degrees": 60, "relative_energy_kcal_per_mol": 5.9}
{"c1_c2_c4_c5_angle_degrees": 90, "relative_energy_kcal_per_mol": 9.1}
{"c1_c2_c4_c5_angle_degrees": 120, "relative_energy_kcal_per_mol": 4.9}
{"c1_c2_c4_c5_angle_degrees": 150, "relative_energy_kcal_per_mol": 1.3}
{"c1_c2_c4_c5_angle_degrees": 180, "relative_energy_kcal_per_mol": 0.0}

O=C1[C@@H](c2cccs2)CC[C@@H]1C1CC1

{"c2_c3_c4_c5_angle_degrees": -150, "relative_energy_kcal_per_mol": 0.9}
{"c2_c3_c4_c5_angle_degrees": -120, "relative_energy_kcal_per_mol": 0.4}
{"c2_c3_c4_c5_angle_degrees": -90, "relative_energy_kcal_per_mol": 0.1}
{"c2_c3_c4_c5_angle_degrees": -60, "relative_energy_kcal_per_mol": 0.3}
{"c2_c3_c4_c5_angle_degrees": -30, "relative_energy_kcal_per_mol": 0.2}
{"c2_c3_c4_c5_angle_degrees": 0, "relative_energy_kcal_per_mol": 0.3}
{"c2_c3_c4_c5_angle_degrees": 30, "relative_energy_kcal_per_mol": 0.7}
{"c2_c3_c4_c5_angle_degrees": 60, "relative_energy_kcal_per_mol": 0.9}
{"c2_c3_c4_c5_angle_degrees": 90, "relative_energy_kcal_per_mol": 0.6}
{"c2_c3_c4_c5_angle_degrees": 120, "relative_energy_kcal_per_mol": 0.2}
{"c2_c3_c4_c5_angle_degrees": 150, "relative_energy_kcal_per_mol": 0.2}
{"c2_c3_c4_c5_angle_degrees": 180, "relative_energy_kcal_per_mol": 1.1}

CN(C)C=S

{"c1_n2_c4_s5_angle_degrees": -150, "relative_energy_kcal_per_mol": 1.4}
{"c1_n2_c4_s5_angle_degrees": -120, "relative_energy_kcal_per_mol": 7.2}
{"c1_n2_c4_s5_angle_degrees": -90, "relative_energy_kcal_per_mol": 16.3}
{"c1_n2_c4_s5_angle_degrees": -60, "relative_energy_kcal_per_mol": 10.2}
{"c1_n2_c4_s5_angle_degrees": -30, "relative_energy_kcal_per_mol": 2.5}
{"c1_n2_c4_s5_angle_degrees": 0, "relative_energy_kcal_per_mol": 0.0}
{"c1_n2_c4_s5_angle_degrees": 30, "relative_energy_kcal_per_mol": 2.5}
{"c1_n2_c4_s5_angle_degrees": 60, "relative_energy_kcal_per_mol": 10.2}
{"c1_n2_c4_s5_angle_degrees": 90, "relative_energy_kcal_per_mol": 16.3}
{"c1_n2_c4_s5_angle_degrees": 120, "relative_energy_kcal_per_mol": 7.2}
{"c1_n2_c4_s5_angle_degrees": 150, "relative_energy_kcal_per_mol": 1.4}
{"c1_n2_c4_s5_angle_degrees": 180, "relative_energy_kcal_per_mol": 0.0}